# Isomers of C11H13NO4 (computed, gas phase, 298.15 K, from a machine-learned potential, ±0.7 kcal/mol)

isomer	relative enthalpy (kcal/mol)
CC(=O)OC(Cc1ccncc1)OC(C)=O	0.0
COc1ccc(CC(=O)O/N=C/CO)cc1	65.5
C=CCCC(O)(O)c1ccc([N+](=O)[O-])cc1	85.4
C=CC[C@](O)(OC)c1ccc([N+](=O)[O-])cc1	94.5